## Calculated conformers of C[C@@H](OC(F)(F)F)O[C@]12CCS[C@@H]1CCN2 (isolated molecules, atoms numbered as in the SMILES, hydrogens last, ±0.1 kcal/mol)

| conformer | shape | relative energy (kcal/mol) |
| --- | --- | --- |
| 1 | C1-C2-O3-C4 -101°; C2-O3-C4-F5 56°; C1-C2-O8-C9 173°; C2-O8-C9-C10 -52° | 0.00 |
| 2 | C1-C2-O3-C4 46°; C2-O3-C4-F5 164°; C1-C2-O8-C9 152°; C2-O8-C9-C10 -76° | 1.14 |
| 3 | C1-C2-O3-C4 43°; C2-O3-C4-F5 -77°; C1-C2-O8-C9 170°; C2-O8-C9-C10 -51° | 1.45 |
| 4 | C1-C2-O3-C4 -93°; C2-O3-C4-F5 -55°; C1-C2-O8-C9 146°; C2-O8-C9-C10 -85° | 1.81 |